Computed tautomers (gas phase, 298.15 K, ±0.4 kcal/mol)

tautomer A,tautomer B,ΔH (A to B) (kcal/mol),ΔG (A to B) (kcal/mol)
C=CCCC(=O)NCOc1ccccc1,C=CCCC(O)=NCOc1ccccc1,12.5,12.3
C=CCCC(=O)NCOc1ccccc1,C=CCC=C(O)NCOc1ccccc1,24.2,23.9
C=CCCNC(=O)CS(C)=O,C=CCCNC(O)=CS(C)=O,17.7,17.6
C=CCCNC(=O)CS(C)=O,C=CCCN=C(O)CS(C)=O,13.2,13.1
C=CCNC(=O)CBr,C=CCN=C(O)CBr,14.8,15.3
C=CCNC(=O)CBr,C=CCNC(O)=CBr,22.9,23.0
C=CCNC(=O)CC#N,C=CCNC(O)=CC#N,14.7,15.0
C=CCNC(=O)CC#N,C=CCN=C(O)CC#N,15.7,16.6
C=CCNC(=O)CC(=O)O,C=CCN=C(O)CC(=O)O,14.0,14.0
C=CCNC(=O)CC(=O)O,C=CCN=C(O)C=C(O)O,22.7,24.0
C=CCNC(=O)CC(=O)O,C=CCNC(O)=CC(=O)O,6.4,7.2
C=CCNC(=O)CC(=O)O,C=CCNC(=O)C=C(O)O,8.4,9.2
C=CCNC(=O)CC(C)=O,C=CCN=C(O)CC(C)=O,13.5,13.6
C=CCNC(=O)CC(C)=O,C=CCNC(=O)C=C(C)O,-1.3,-0.7
C=CCNC(=O)CC(C)=O,C=CCN=C(O)C=C(C)O,14.6,15.5
C=CCNC(=O)CC(C)=O,C=CCNC(=O)CC(=C)O,10.1,11.0
C=CCNC(=O)CC=C,C=CC=C(O)NCC=C,20.4,21.4
C=CCNC(=O)CC=C,C=CCN=C(O)CC=C,14.6,15.2
C=CCNC(=O)CC=O,C=CCNC(O)=CC=O,3.1,4.3
C=CCNC(=O)CC=O,C=CCN=C(O)C=CO,12.0,13.4
C=CCNC(=O)CC=O,C=CCNC(=O)C=CO,-2.5,-1.5
C=CCNC(=O)CC=O,C=CCN=C(O)CC=O,14.3,14.8
C=CCNC(=O)CCC,C=CCN=C(O)CCC,13.3,13.8
C=CCNC(=O)CCC,C=CCNC(O)=CCC,25.2,25.2
C=CCNC(=O)CCl,C=CCNC(O)=CCl,22.9,23.4
C=CCNC(=O)CCl,C=CCN=C(O)CCl,15.8,16.5
C=CCNC(=O)CF,C=CCN=C(O)CF,16.3,16.3
C=CCNC(=O)CF,C=CCNC(O)=CF,27.6,27.8
C=CCNC(=O)CN=[N+]=[N-],C=CCN=C(O)CN=[N+]=[N-],15.6,16.7
C=CCNC(=O)CN=[N+]=[N-],C=CCNC(O)=CN=[N+]=[N-],21.3,22.0